Calculated bond lengths and angles (isolated molecules, atoms numbered as in the SMILES, hydrogens last)

C[Si](C)(C)c1ccccc1B(O)O

bond: length (Å)
C1-Si2: 1.870
Si2-C3: 1.866
Si2-C4: 1.873
Si2-C5: 1.890
C5:C6: 1.401
C6:C7: 1.392
C7:C8: 1.387
C8:C9: 1.390
C9:C10: 1.402
C10-B11: 1.569
B11-O12: 1.362
B11-O13: 1.368
C10:C5: 1.417
C1-H14: 1.088
C1-H15: 1.092
C1-H16: 1.091
C3-H17: 1.091
C3-H18: 1.092
C3-H19: 1.088
C4-H20: 1.092
C4-H21: 1.091
C4-H22: 1.091
C6-H23: 1.082
C7-H24: 1.081
C8-H25: 1.081
C9-H26: 1.084
O12-H27: 0.960
O13-H28: 0.957

angle: value (degrees)
C1-Si2-C3: 111.6
C1-Si2-C4: 107.2
C1-Si2-C5: 110.5
C3-Si2-C4: 107.9
C3-Si2-C5: 111.3
C4-Si2-C5: 108.1
Si2-C5-C6: 117.2
Si2-C5-C10: 125.0
C6-C5-C10: 117.8
C5-C6-C7: 122.3
C6-C7-C8: 119.7
C7-C8-C9: 119.1
C8-C9-C10: 122.0
C9-C10-B11: 116.0

CCC[C@@H](C)[C@@H]1C[C@@H](C(C)=O)CCCO1

bond: length (Å)
C1-C2: 1.522
C2-C3: 1.524
C3-C4: 1.528
C4-C5: 1.525
C4-C6: 1.529
C6-C7: 1.524
C7-C8: 1.525
C8-C9: 1.522
C9-C10: 1.510
C9=O11: 1.213
C8-C12: 1.540
C12-C13: 1.531
C13-C14: 1.530
C14-O15: 1.411
O15-C6: 1.429
C1-H16: 1.090
C1-H17: 1.090
C1-H18: 1.089
C2-H19: 1.094
C2-H20: 1.091
C3-H21: 1.093
C3-H22: 1.093
C4-H23: 1.096
C5-H24: 1.091
C5-H25: 1.091
C5-H26: 1.088
C6-H27: 1.094
C7-H28: 1.091
C7-H29: 1.091
C8-H30: 1.097
C10-H31: 1.091
C10-H32: 1.086
C10-H33: 1.089
C12-H34: 1.091
C12-H35: 1.090
C13-H36: 1.092
C13-H37: 1.093
C14-H38: 1.090
C14-H39: 1.096

angle: value (degrees)
C1-C2-C3: 111.8
C2-C3-C4: 114.3
C3-C4-C5: 112.0
C3-C4-C6: 112.2
C5-C4-C6: 109.5
C4-C6-C7: 113.6
C4-C6-O15: 108.6
C7-C6-O15: 108.5
C6-C7-C8: 114.5
C7-C8-C9: 111.7
C7-C8-C12: 114.4
C9-C8-C12: 110.4
C8-C9-C10: 117.2
C8-C9-O11: 122.0

CCC[C@@H](C)[C@@H]1C[C@H](C(C)=O)CCCO1

bond: length (Å)
C1-C2: 1.522
C2-C3: 1.523
C3-C4: 1.530
C4-C5: 1.526
C4-C6: 1.531
C6-C7: 1.524
C7-C8: 1.537
C8-C9: 1.522
C9-C10: 1.512
C9=O11: 1.212
C8-C12: 1.526
C12-C13: 1.527
C13-C14: 1.526
C14-O15: 1.414
O15-C6: 1.422
C1-H16: 1.089
C1-H17: 1.090
C1-H18: 1.091
C2-H19: 1.092
C2-H20: 1.093
C3-H21: 1.091
C3-H22: 1.096
C4-H23: 1.096
C5-H24: 1.088
C5-H25: 1.088
C5-H26: 1.093
C6-H27: 1.100
C7-H28: 1.089
C7-H29: 1.094
C8-H30: 1.099
C10-H31: 1.086
C10-H32: 1.091
C10-H33: 1.089
C12-H34: 1.091
C12-H35: 1.089
C13-H36: 1.093
C13-H37: 1.091
C14-H38: 1.089
C14-H39: 1.097

angle: value (degrees)
C1-C2-C3: 112.0
C2-C3-C4: 114.3
C3-C4-C5: 110.8
C3-C4-C6: 109.8
C5-C4-C6: 112.0
C4-C6-C7: 113.4
C4-C6-O15: 107.3
C7-C6-O15: 108.1
C6-C7-C8: 114.7
C7-C8-C9: 108.6
C7-C8-C12: 115.7
C9-C8-C12: 111.1
C8-C9-C10: 117.3
C8-C9-O11: 122.0

CCC[C@@H](C)[C@H]1C[C@H](C(C)=O)CCCO1

bond: length (Å)
C1-C2: 1.522
C2-C3: 1.522
C3-C4: 1.529
C4-C5: 1.526
C4-C6: 1.529
C6-C7: 1.538
C7-C8: 1.530
C8-C9: 1.518
C9-C10: 1.508
C9=O11: 1.212
C8-C12: 1.540
C12-C13: 1.523
C13-C14: 1.517
C14-O15: 1.417
O15-C6: 1.420
C1-H16: 1.090
C1-H17: 1.089
C1-H18: 1.090
C2-H19: 1.094
C2-H20: 1.091
C3-H21: 1.092
C3-H22: 1.094
C4-H23: 1.096
C5-H24: 1.090
C5-H25: 1.090
C5-H26: 1.090
C6-H27: 1.097
C7-H28: 1.091
C7-H29: 1.091
C8-H30: 1.092
C10-H31: 1.085
C10-H32: 1.089
C10-H33: 1.092
C12-H34: 1.093
C12-H35: 1.093
C13-H36: 1.093
C13-H37: 1.092
C14-H38: 1.096
C14-H39: 1.091

angle: value (degrees)
C1-C2-C3: 111.8
C2-C3-C4: 115.2
C3-C4-C5: 109.8
C3-C4-C6: 112.0
C5-C4-C6: 113.0
C4-C6-C7: 113.3
C4-C6-O15: 107.0
C7-C6-O15: 113.3
C6-C7-C8: 115.2
C7-C8-C9: 110.8
C7-C8-C12: 111.9
C9-C8-C12: 106.9
C8-C9-C10: 116.4
C8-C9-O11: 121.9

CC(C)(C)c1csc(Cc2ccccc2)n1

bond: length (Å)
C1-C2: 1.531
C2-C3: 1.525
C2-C4: 1.531
C2-C5: 1.508
C5:C6: 1.365
C6:S7: 1.714
S7:C8: 1.726
C8-C9: 1.498
C9-C10: 1.512
C10:C11: 1.392
C11:C12: 1.393
C12:C13: 1.389
C13:C14: 1.393
C14:C15: 1.389
C8:N16: 1.300
N16:C5: 1.381
C15:C10: 1.396
C1-H17: 1.091
C1-H18: 1.090
C1-H19: 1.089
C3-H20: 1.091
C3-H21: 1.091
C3-H22: 1.090
C4-H23: 1.091
C4-H24: 1.089
C4-H25: 1.091
C6-H26: 1.076
C9-H27: 1.090
C9-H28: 1.090
C11-H29: 1.083
C12-H30: 1.081
C13-H31: 1.081
C14-H32: 1.081
C15-H33: 1.083

angle: value (degrees)
C1-C2-C3: 109.5
C1-C2-C4: 109.4
C1-C2-C5: 108.7
C3-C2-C4: 109.5
C3-C2-C5: 110.9
C4-C2-C5: 108.7
C2-C5-C6: 127.2
C2-C5-N16: 118.4
C6-C5-N16: 114.4
C5-C6-S7: 110.3
C6-S7-C8: 89.5
S7-C8-C9: 121.7
S7-C8-N16: 114.4
C9-C8-N16: 123.9

C=C(/C=C/SC)C(C)C

bond: length (Å)
C1=C2: 1.343
C2-C3: 1.463
C3=C4: 1.342
C4-S5: 1.747
S5-C6: 1.802
C2-C7: 1.512
C7-C8: 1.532
C7-C9: 1.523
C1-H10: 1.081
C1-H11: 1.079
C3-H12: 1.085
C4-H13: 1.084
C6-H14: 1.087
C6-H15: 1.087
C6-H16: 1.088
C7-H17: 1.094
C8-H18: 1.090
C8-H19: 1.088
C8-H20: 1.090
C9-H21: 1.089
C9-H22: 1.090
C9-H23: 1.090

angle: value (degrees)
C1-C2-C3: 118.3
C1-C2-C7: 122.8
C3-C2-C7: 118.9
C2-C3-C4: 125.8
C3-C4-S5: 122.5
C4-S5-C6: 99.6
C2-C7-C8: 110.3
C2-C7-C9: 113.6
C8-C7-C9: 109.8